Calculated geometry and vibrations (isolated molecules, Å, at the energy minimum)

**CNc1cccc([C@H](C)[C@@H](C#N)[C@H](C)c2ccccc2)c1, C19H22N2**

43
CNc1cccc([C@H](C)[C@@H](C#N)[C@H](C)c2ccccc2)c1 C19H22N2
H 1.761 0.886 2.022
C 0.443 2.502 -0.350
N 2.052 0.230 -2.517
H 1.348 -3.288 1.913
H -0.246 -0.397 1.249
C 1.757 4.503 -1.921
C -1.942 -3.830 2.514
H -3.528 -3.346 1.150
C -1.520 3.898 -0.264
C 1.788 0.241 1.145
H 0.854 -4.074 -1.616
H 2.061 5.409 -2.438
H -2.032 -2.446 -0.575
H 1.676 3.687 -2.645
C -0.229 -2.800 0.548
C 0.696 -2.230 -0.502
H 1.473 2.350 -0.638
C 0.374 -0.737 -0.745
H -2.007 4.843 -0.468
H -0.384 -2.979 -2.227
C -2.213 2.875 0.357
H 1.321 -2.641 -2.541
C -1.590 1.659 0.631
C 0.393 0.130 0.539
C -0.257 1.470 0.278
H -0.088 5.424 -1.691
H -0.155 -4.199 3.643
C 1.296 -0.191 -1.748
H 2.156 -0.736 1.457
H -0.630 -0.671 -1.173
H -2.603 -4.224 3.273
C 0.620 -3.027 -1.803
C 0.279 -3.301 1.744
H -3.247 3.025 0.635
H 2.541 4.249 -1.210
C -0.178 3.722 -0.630
H 1.717 -2.294 -0.120
H 2.505 0.659 0.438
N 0.513 4.767 -1.225
H -2.136 0.862 1.119
C -2.461 -3.335 1.321
C -1.611 -2.827 0.347
C -0.569 -3.815 2.722

Frequencies (harmonic, cm-1): 16, 31, 39, 50, 66, 80, 105, 141, 149, 175, 183, 199, 214, 230, 246, 256, 261, 276, 297, 339, 343, 405, 411, 421, 452, 469, 487, 521, 546, 597, 606, 616, 617, 628, 681, 713, 717, 738, 774, 794, 802, 841, 859, 878, 885, 918, 929, 959, 962, 980, 988, 1006, 1010, 1016, 1034, 1045, 1052, 1081, 1087, 1096, 1112, 1116, 1131, 1152, 1154, 1174, 1177, 1192, 1201, 1213, 1228, 1265, 1291, 1298, 1308, 1319, 1347, 1354, 1361, 1369, 1390, 1392, 1418, 1420, 1458, 1475, 1488, 1499, 1503, 1505, 1508, 1508, 1513, 1532, 1534, 1553, 1632, 1641, 1653, 1658, 2282, 3007, 3038, 3039, 3042, 3059, 3062, 3085, 3115, 3117, 3126, 3128, 3137, 3167, 3169, 3170, 3174, 3187, 3195, 3196, 3208, 3211, 3621
Zero-point energy: 9.974 eV
Entropy at 298.15 K (vibrations below 60 cm^-1 counted as 60): 611.6 J/(mol K)
Rotational constants (GHz): 0.565, 0.182, 0.156

**CNc1cccc([C@H](C)[C@@H](C#N)[C@@H](C)c2ccccc2)c1, C19H22N2**

43
CNc1cccc([C@H](C)[C@@H](C#N)[C@@H](C)c2ccccc2)c1 C19H22N2
H -3.186 -2.155 3.084
C -0.318 1.834 -0.197
C 0.887 1.253 -0.588
C -0.158 -2.592 1.617
C 0.715 -1.768 -0.629
H 2.311 1.049 -2.195
H -2.360 3.055 1.401
H -1.766 -0.722 -0.694
H 1.523 -3.774 -0.410
C 1.968 -0.984 -0.170
C -1.169 -2.685 2.567
C 2.939 1.135 0.830
H 0.789 -3.079 1.806
C -1.047 2.647 -1.070
H -3.572 -0.909 0.979
N 3.387 -2.367 1.552
H 0.297 -1.173 -1.443
C -2.401 -2.077 2.346
C -1.599 -1.277 0.220
H 2.695 2.115 1.236
H -2.817 3.527 -1.443
H -3.879 3.330 0.561
C 2.763 -1.758 0.792
H -0.691 1.636 0.799
C 1.372 1.481 -1.874
C -0.358 -1.878 0.432
H -1.104 3.485 -3.051
H -0.994 -3.237 3.480
C -0.550 2.859 -2.363
H 1.015 2.451 -3.754
C -2.615 -1.377 1.165
H 3.599 1.283 -0.025
C 1.660 0.415 0.404
H 3.479 0.570 1.589
H 1.030 0.269 1.285
C 0.645 2.279 -2.753
N -2.223 3.268 -0.676
H 1.842 -3.035 -1.980
H 0.224 -3.636 -1.595
H -3.110 1.732 0.500
C -2.926 2.811 0.503
C 1.101 -3.137 -1.186
H 2.606 -0.863 -1.051

Frequencies (harmonic, cm-1): 17, 25, 53, 62, 75, 100, 108, 136, 145, 176, 184, 197, 214, 234, 246, 258, 263, 276, 280, 328, 359, 409, 415, 423, 453, 471, 482, 496, 554, 562, 600, 624, 626, 642, 690, 713, 716, 747, 755, 783, 794, 862, 865, 877, 882, 916, 935, 962, 974, 981, 991, 1007, 1009, 1012, 1022, 1045, 1053, 1072, 1091, 1102, 1112, 1124, 1131, 1153, 1161, 1173, 1179, 1192, 1207, 1212, 1241, 1251, 1276, 1303, 1324, 1329, 1346, 1350, 1360, 1362, 1382, 1402, 1416, 1418, 1457, 1475, 1489, 1497, 1502, 1503, 1507, 1507, 1514, 1531, 1535, 1553, 1630, 1640, 1652, 1657, 2284, 3000, 3033, 3036, 3037, 3053, 3056, 3082, 3112, 3115, 3125, 3126, 3138, 3168, 3168, 3176, 3181, 3188, 3191, 3197, 3198, 3207, 3625
Zero-point energy: 9.975 eV
Entropy at 298.15 K (vibrations below 60 cm^-1 counted as 60): 607.9 J/(mol K)
Rotational constants (GHz): 0.399, 0.268, 0.194

**CNc1cccc(C)n1, C7H10N2**

19
CNc1cccc(C)n1 C7H10N2
N 0.166 -0.065 -0.516
H -1.720 0.704 2.171
C -1.318 1.872 -1.720
H 1.585 -2.019 1.827
C -0.084 -0.689 2.180
N -1.631 1.378 -0.396
H 2.660 -2.261 -0.301
C 0.989 -0.960 0.061
C -0.938 0.221 1.602
H -0.179 -0.930 3.230
H -2.105 2.017 0.216
C -0.775 0.504 0.232
H -2.101 2.563 -2.021
C 2.019 -1.569 -0.841
H -0.351 2.379 -1.759
H -1.285 1.045 -2.424
H 1.531 -2.102 -1.656
C 0.902 -1.300 1.401
H 2.633 -0.788 -1.286

Frequencies (harmonic, cm-1): 94, 116, 150, 198, 201, 235, 345, 417, 446, 474, 553, 615, 631, 734, 743, 795, 867, 943, 993, 998, 1036, 1063, 1101, 1115, 1155, 1164, 1191, 1264, 1283, 1357, 1412, 1446, 1461, 1485, 1486, 1489, 1513, 1521, 1551, 1632, 1654, 3029, 3046, 3111, 3117, 3137, 3149, 3181, 3196, 3210, 3646
Zero-point energy: 4.386 eV
Entropy at 298.15 K (vibrations below 60 cm^-1 counted as 60): 383.3 J/(mol K)
Rotational constants (GHz): 2.684, 1.400, 0.932

**CNc1cccc(/C=N/c2nscc2C(=O)OC)c1, C13H13N3O2S**

32
CNc1cccc(/C=N/c2nscc2C(=O)OC)c1 C13H13N3O2S
O 1.830 -0.758 -2.048
C -1.839 2.667 2.365
C -1.611 -0.448 -0.492
H 2.071 1.221 2.311
C 0.422 -2.596 -2.427
H 0.295 0.269 1.231
C 1.512 1.298 3.243
C 1.741 -1.958 -2.625
C -0.587 0.884 1.337
H -3.809 3.002 1.619
C -1.675 0.628 0.496
H -3.673 1.176 -0.066
C 3.093 -0.109 -2.228
H 3.284 0.058 -3.285
N 0.415 2.230 3.094
H 2.186 1.677 4.006
H 0.150 2.701 3.941
H -1.897 3.469 3.090
C -0.652 -2.219 -1.557
C 0.065 -3.700 -3.159
O 2.633 -2.466 -3.263
H 1.182 0.294 3.528
N -0.572 -1.179 -0.633
H 3.892 -0.717 -1.814
C -2.838 1.385 0.588
C -0.656 1.909 2.276
S -1.498 -4.172 -2.731
H -2.497 -0.600 -1.113
H 0.670 -4.204 -3.895
C -2.912 2.406 1.533
H 3.009 0.833 -1.699
N -1.732 -2.979 -1.623

Frequencies (harmonic, cm-1): 16, 30, 35, 58, 89, 110, 113, 136, 158, 161, 191, 217, 232, 260, 268, 281, 337, 347, 373, 402, 456, 462, 478, 497, 552, 595, 603, 615, 665, 697, 720, 747, 781, 792, 806, 828, 857, 878, 890, 893, 906, 984, 990, 997, 1008, 1012, 1090, 1105, 1112, 1153, 1175, 1184, 1188, 1192, 1218, 1228, 1306, 1309, 1312, 1364, 1379, 1385, 1456, 1458, 1475, 1479, 1496, 1498, 1507, 1511, 1531, 1552, 1557, 1637, 1655, 1678, 1767, 3005, 3063, 3065, 3084, 3140, 3147, 3169, 3179, 3185, 3203, 3214, 3250, 3624
Zero-point energy: 6.683 eV
Entropy at 298.15 K (vibrations below 60 cm^-1 counted as 60): 574.0 J/(mol K)
Rotational constants (GHz): 0.528, 0.183, 0.147